**Calculated bond lengths and angles of O=C1OC[C@H](Cl)[C@@H]1[N+](=O)[O-] (isolated molecules, atoms numbered as in the SMILES, hydrogens last)**

| bond | length (Å) |
| --- | --- |
| O1=C2 | 1.190 |
| C2-O3 | 1.349 |
| O3-C4 | 1.435 |
| C4-C5 | 1.525 |
| C5-Cl6 | 1.762 |
| C5-C7 | 1.522 |
| C7-N8 | 1.495 |
| N8=O9 | 1.215 |
| N8-O10 | 1.222 |
| C7-C2 | 1.536 |
| C4-H11 | 1.085 |
| C4-H12 | 1.087 |
| C5-H13 | 1.087 |
| C7-H14 | 1.083 |

| angle | value (degrees) |
| --- | --- |
| O1-C2-O3 | 124.2 |
| O1-C2-C7 | 126.3 |
| O3-C2-C7 | 109.4 |
| C2-O3-C4 | 111.1 |
| O3-C4-C5 | 104.2 |
| C4-C5-Cl6 | 113.0 |
| C4-C5-C7 | 102.9 |
| Cl6-C5-C7 | 115.7 |
| C5-C7-N8 | 111.5 |
| C5-C7-C2 | 101.9 |
| N8-C7-C2 | 108.5 |
| C7-N8-O9 | 117.3 |
| C7-N8-O10 | 116.3 |
| O9-N8-O10 | 126.4 |